## Geometry, computed (isolated molecules, Å, at the energy minimum)

### O=[N+]([O-])[C@@H]1C[C@H]1[SiH3], C3H7NO2Si

Rotational constants (GHz): 5.079, 1.165, 1.097

14
C3H7NO2Si
O 1.051 1.637 2.425
O 0.853 2.518 0.452
C -0.375 0.143 -0.479
C 1.104 -0.053 -0.692
H 0.610 -0.504 1.463
H -0.733 1.113 -0.799
H 1.482 -1.050 -0.863
H -2.739 -1.037 0.277
H -0.828 -2.476 -0.023
Si -1.546 -1.297 -0.549
N 0.850 1.570 1.222
H -1.955 -1.552 -1.941
C 0.585 0.233 0.678
H 1.639 0.753 -1.170

### O=[N+]([O-])[C@@H]1C[C@@H]1c1ccc(F)cc1, C9H8FNO2

Rotational constants (GHz): 1.658, 0.501, 0.449

21
C9H8FNO2
C -1.431 -0.673 -0.272
F -0.949 -2.180 -3.511
C -0.323 0.719 2.302
H 1.506 2.031 2.058
C -0.776 -1.374 -2.452
O 1.606 -1.080 1.413
C -0.231 1.201 0.887
N 1.982 0.081 1.444
C -1.621 -1.508 -1.367
H 0.887 -0.376 -3.349
H -0.760 1.361 3.050
H -2.402 -2.253 -1.384
O 3.119 0.462 1.201
H 1.214 1.119 -1.386
C 1.007 1.128 1.757
C 0.416 0.389 -1.383
C 0.244 -0.440 -2.484
H -2.078 -0.768 0.590
H -0.545 2.222 0.713
H -0.449 -0.344 2.442
C -0.417 0.280 -0.269

### O=[N+]([O-])[C@@H]1C[C@@H]1c1ccco1, C7H7NO3

Rotational constants (GHz): 2.054, 0.866, 0.777

18
C7H7NO3
O 1.087 -0.245 -1.437
H -1.237 -1.685 2.267
H 2.349 0.811 -2.689
H 2.932 2.265 -0.451
O -2.919 0.140 -1.343
N -2.172 0.275 -0.384
C 2.256 1.435 -0.546
O -1.789 1.342 0.070
C -1.038 -0.883 1.574
C -0.195 -1.163 0.370
H 0.095 -2.192 0.204
C 1.452 0.842 0.478
H -0.965 0.111 1.988
C 1.995 0.738 -1.678
C -1.694 -0.961 0.237
H 1.387 1.131 1.512
H -2.307 -1.794 -0.057
C 0.765 -0.167 -0.114

### O=[N+]([O-])c1ccc([C@@H]2C[C@@H]2B(O)O)cc1, C9H10BNO4

Rotational constants (GHz): 1.311, 0.309, 0.288

25
C9H10BNO4
H -1.455 0.795 -0.137
O -1.631 1.583 -0.655
B -0.644 2.527 -0.600
H 0.968 2.589 2.543
O -1.452 -4.527 -0.258
C 0.698 -0.146 0.396
O -0.362 -4.249 -2.110
C 0.601 2.475 0.338
H 2.284 1.210 0.967
H -0.555 1.709 2.081
H 1.320 3.269 0.188
C -0.604 -2.162 0.744
H -1.248 -2.780 1.349
N -0.717 -3.889 -0.998
O -0.768 3.617 -1.406
H 1.700 -0.012 -1.497
H 0.879 -2.220 -2.307
H -1.566 3.573 -1.938
C 0.610 -1.845 -1.333
C -0.133 -0.932 1.194
C 1.208 1.176 0.856
C 0.432 2.039 1.785
H -0.408 -0.587 2.181
C 1.063 -0.621 -0.869
C -0.223 -2.594 -0.513

### O=[N+]([O-])c1ccc([C@@H]2C[C@H]2B(O)O)cc1, C9H10BNO4

Rotational constants (GHz): 1.859, 0.224, 0.219

25
C9H10BNO4
O 2.134 -2.535 -2.476
O 1.452 -4.101 -0.878
C 0.026 0.530 -0.082
N -1.276 3.175 2.963
H -0.040 -1.095 -3.150
H 1.516 -0.161 -1.493
C -0.413 -0.971 -2.145
C -0.825 2.262 1.910
C 0.873 1.526 0.409
H 1.106 3.168 1.793
B 1.279 -2.883 -1.474
H -1.940 -0.337 0.092
O -0.480 4.008 3.372
C 0.171 -1.870 -1.079
H 2.783 -3.220 -2.649
C 0.518 -0.380 -1.140
H -0.508 -2.124 -0.273
H 1.872 1.618 0.005
C 0.458 2.397 1.406
C -1.696 1.287 1.447
H 0.823 -4.276 -0.179
O -2.422 3.049 3.370
H -2.688 1.217 1.865
C -1.262 0.425 0.453
H -1.459 -0.713 -2.064

### O=[N+]([O-])c1ccc([C@@H]2C[C@@H]2CCO)cc1, C11H13NO3

Rotational constants (GHz): 1.164, 0.300, 0.277

28
C11H13NO3
H 2.362 2.340 0.595
O -1.299 -2.739 -3.927
H -1.391 -3.312 -0.103
H -1.429 0.898 2.051
C -1.009 0.077 0.108
C -0.865 1.117 1.155
H 0.694 1.956 2.463
H -1.190 3.286 1.484
H -0.892 1.372 -1.605
H 3.258 0.055 0.380
C -1.274 -2.284 -0.407
N -1.334 -3.046 -2.744
O 2.848 0.493 2.369
C 2.407 0.254 1.037
O -1.452 -4.189 -2.325
H 1.736 -0.610 1.003
C -0.983 0.353 -1.260
C -1.165 -1.255 0.514
H -1.198 -1.483 1.571
C -0.676 2.579 0.852
C 0.470 1.801 1.417
C 1.673 1.492 0.568
H -1.068 -0.461 -3.259
C -1.086 -0.664 -2.200
H 3.313 -0.285 2.679
C -1.225 -1.968 -1.757
H 1.380 1.348 -0.473
H -0.604 2.875 -0.185